Electron affinities of radicals (calculated, isolated molecules, 298.15 K, ±0.5 kcal/mol):

radical           anion              electron affinity (kcal/mol)
O=C[CH]OC(=O)NCF  O=C[CH-]OC(=O)NCF  58.6
O=CCOC(=O)[N]CF   O=CCOC(=O)[N-]CF   78.8